# Enthalpies of isomers, computed (gas phase, 298.15 K, from a machine-learned potential, ±0.009 eV)

## C8H13NS

isomer: enthalpy above the lowest of these (eV)
CN(C)/C=C/C=C/C=C\S: 0.000
CN(C)/C=C/C=C\C=C/S: 0.050
CN(C)/C=C/C=C\C=C\S: 0.056

## C8H10N5OPS2

CP(C)c1nsc(CO/C=C/c2nnsn2)n1: 0.000
CP(C)c1nsc(CO/C=C\c2nnsn2)n1: 0.146

## C10H14

C#C[C@@H]1CC[C@H](C2CC2)C1: 0.000
C#C[C@@H]1CC[C@@H](C2CC2)C1: 0.009

## C6H5Cl2N3OS

CC(=O)/C=C(/Cl)n1c(S)nnc1Cl: 0.000
CC(=O)/C=C(\Cl)n1c(S)nnc1Cl: 0.075